Calculated reaction enthalpies from bond strengths (isolated molecules, 298.15 K, bond dissociation enthalpies in kcal/mol, ±0.6 kcal/mol):

COC(=O)c1cccc(C(=O)NCCN)c1 + [H][H] → CCNC(=O)c1cccc(C(=O)OC)c1 + N; broken C-N in COC(=O)c1cccc(C(=O)NCCN)c1 88.1, H-H in [H][H] 104.1; formed C-H in CCNC(=O)c1cccc(C(=O)OC)c1 102.4, N-H in N 107.2; ΔH 192.2 - 209.6 = -17.4 kcal/mol